## Conformers of CS(=O)(=O)[C@]12C[C@H]1[C@H](N)CCOC[C@H]2CCO, calculated (gas phase, atoms numbered as in the SMILES, hydrogens last, from a machine-learned potential, ±0.4 kJ/mol)

{"conformer": "1", "shape": "C1-S2-C5-C6 153°; C7-C8-N9-H25 -61°; C13-C14-C15-C16 -162°; C14-C15-C16-O17 57°; C15-C16-O17-H38 -88°; hydrogen bond O17-H···O4 2.02 Å", "energy_above_the_lowest_kj_per_mol": 0.00}
{"conformer": "2", "shape": "C1-S2-C5-C6 -78°; C7-C8-N9-H25 -61°; C13-C14-C15-C16 -159°; C14-C15-C16-O17 59°; C15-C16-O17-H38 67°", "energy_above_the_lowest_kj_per_mol": 1.46}
{"conformer": "3", "shape": "C1-S2-C5-C6 -77°; C7-C8-N9-H25 -60°; C13-C14-C15-C16 -52°; C14-C15-C16-O17 88°; C15-C16-O17-H38 -33°; hydrogen bond O17-H···O12 1.86 Å", "energy_above_the_lowest_kj_per_mol": 2.77}
{"conformer": "4", "shape": "C1-S2-C5-C6 -76°; C7-C8-N9-H25 -61°; C13-C14-C15-C16 -54°; C14-C15-C16-O17 -171°; C15-C16-O17-H38 -171°", "energy_above_the_lowest_kj_per_mol": 8.69}
{"conformer": "5", "shape": "C1-S2-C5-C6 153°; C7-C8-N9-H25 -60°; C13-C14-C15-C16 -52°; C14-C15-C16-O17 87°; C15-C16-O17-H38 -28°; hydrogen bond O17-H···O12 1.89 Å", "energy_above_the_lowest_kj_per_mol": 10.96}